**Conformers (computed, gas phase, atoms numbered as in the SMILES, hydrogens last, machine-learned potential, ±0.1 kcal/mol)**

**CC[C@H](O)C(=O)OCC(F)(F)F**

conformer: shape | energy above the lowest (kcal/mol)
1: C1-C2-C3-O4 64°; C2-C3-O4-H19 -120°; C2-C3-C5-O6 118°; C3-C5-O7-C8 179°; C5-O7-C8-C9 -104°; hydrogen bond O4-H···O6 2.08 Å | 0.00
2: C1-C2-C3-O4 65°; C2-C3-O4-H19 -125°; C2-C3-C5-O6 122°; C3-C5-O7-C8 -180°; C5-O7-C8-C9 -175°; hydrogen bond O4-H···O6 2.08 Å | 0.07
3: C1-C2-C3-O4 -59°; C2-C3-O4-H19 -109°; C2-C3-C5-O6 111°; C3-C5-O7-C8 174°; C5-O7-C8-C9 -102°; hydrogen bond O4-H···O6 2.09 Å | 0.29
4: C1-C2-C3-O4 -59°; C2-C3-O4-H19 -122°; C2-C3-C5-O6 118°; C3-C5-O7-C8 -178°; C5-O7-C8-C9 104°; hydrogen bond O4-H···O6 2.07 Å | 0.58
5: C1-C2-C3-O4 -168°; C2-C3-O4-H19 -96°; C2-C3-C5-O6 98°; C3-C5-O7-C8 175°; C5-O7-C8-C9 -101°; hydrogen bond O4-H···O6 2.14 Å | 1.24

**CC[C@H](O)C(=O)OCCc1ccccc1**

1: C1-C2-C3-O4 67°; C2-C3-O4-H22 -121°; C2-C3-C5-O6 119°; C3-C5-O7-C8 174°; C5-O7-C8-C9 -151°; hydrogen bond O4-H···O6 2.05 Å | 0.00
2: C1-C2-C3-O4 65°; C2-C3-O4-H22 -121°; C2-C3-C5-O6 118°; C3-C5-O7-C8 178°; C5-O7-C8-C9 -83°; hydrogen bond O4-H···O6 2.05 Å | 0.66
3: C1-C2-C3-O4 65°; C2-C3-O4-H22 -123°; C2-C3-C5-O6 121°; C3-C5-O7-C8 -178°; C5-O7-C8-C9 77°; hydrogen bond O4-H···O6 2.04 Å | 1.08
4: C1-C2-C3-O4 -59°; C2-C3-O4-H22 -120°; C2-C3-C5-O6 118°; C3-C5-O7-C8 -179°; C5-O7-C8-C9 82°; hydrogen bond O4-H···O6 2.04 Å | 1.13
5: C1-C2-C3-O4 -60°; C2-C3-O4-H22 -106°; C2-C3-C5-O6 107°; C3-C5-O7-C8 170°; C5-O7-C8-C9 -145°; hydrogen bond O4-H···O6 2.08 Å | 1.19

**CC[C@H](O)C(=O)OCN(C)C**

1: C1-C2-C3-O4 -58°; C2-C3-O4-H18 -121°; C2-C3-C5-O6 118°; C3-C5-O7-C8 177°; C5-O7-C8-N9 -98°; hydrogen bond O4-H···O6 2.03 Å | 0.00
2: C1-C2-C3-O4 -59°; C2-C3-O4-H18 -121°; C2-C3-C5-O6 119°; C3-C5-O7-C8 -179°; C5-O7-C8-N9 -179°; hydrogen bond O4-H···O6 2.03 Å | 0.54
3: C1-C2-C3-O4 -159°; C2-C3-O4-H18 -122°; C2-C3-C5-O6 118°; C3-C5-O7-C8 179°; C5-O7-C8-N9 -173°; hydrogen bond O4-H···O6 2.00 Å | 1.74
4: C1-C2-C3-O4 63°; C2-C3-O4-H18 -144°; C2-C3-C5-O6 -49°; C3-C5-O7-C8 179°; C5-O7-C8-N9 -176° | 2.94
5: C1-C2-C3-O4 -60°; C2-C3-O4-H18 -88°; C2-C3-C5-O6 -79°; C3-C5-O7-C8 -178°; C5-O7-C8-N9 -179° | 3.11